Molecules relaxed and distorted: calculated positions (pm); atoms in the order of the SMILES, hydrogens last

## O=C(/C=C\c1ccco1)OCCl

201 zJ higher:
Positions:
O1 -74.0 -25.8 132.6
C2 -133.1 -54.4 49.0
C3 -105.9 -52.1 -104.3
C4 9.3 -6.4 -157.3
C5 129.0 47.1 -98.3
C6 179.5 71.9 26.5
C7 308.9 127.9 7.5
C8 328.5 133.7 -126.9
O9 221.3 85.4 -193.0
O10 -266.6 -107.8 51.6
C11 -309.2 -116.3 186.4
Cl12 -473.5 -179.2 185.0
H13 -182.3 -87.7 -171.7
H14 15.5 -9.2 -265.5
H15 128.9 51.7 118.8
H16 378.1 159.8 83.4
H17 409.8 168.3 -187.8
H18 -246.2 -184.7 242.2
H19 -309.8 -18.2 232.6

Relaxed:
Positions:
O1 -74.0 -25.8 132.6
C2 -141.1 -58.3 37.6
C3 -105.9 -52.1 -104.3
C4 9.3 -6.4 -157.3
C5 129.0 47.1 -98.3
C6 179.5 71.9 26.5
C7 308.9 127.9 7.5
C8 328.5 133.7 -126.9
O9 221.3 85.4 -193.0
O10 -266.6 -107.8 51.6
C11 -309.2 -116.3 186.4
Cl12 -473.5 -179.2 185.0
H13 -182.3 -87.7 -171.7
H14 15.5 -9.2 -265.5
H15 128.9 51.7 118.8
H16 378.1 159.8 83.4
H17 409.8 168.3 -187.8
H18 -246.2 -184.7 242.2
H19 -309.8 -18.2 232.6

## N#Cc1ccc([C@@H]2CCC=C[C@H]2CN)cc1

Relaxed:
Positions:
N1 -332.6 -225.1 -488.5
C2 -277.8 -186.5 -394.1
C3 -209.8 -138.6 -277.3
C4 -132.1 -225.8 -201.0
C5 -66.5 -178.7 -88.1
C6 -77.0 -45.0 -49.3
C7 -3.9 4.5 72.6
C8 -96.1 74.3 172.7
C9 -21.5 103.0 302.4
C10 112.3 165.3 275.7
C11 170.0 165.0 155.4
C12 111.6 98.2 33.8
C13 220.9 25.4 -44.6
N14 275.0 -86.3 32.5
C15 -154.9 41.1 -126.9
C16 -221.1 -4.5 -240.0
H17 -123.5 -329.4 -230.5
H18 -5.1 -245.8 -29.6
H19 40.5 -82.1 122.1
H20 -183.8 12.4 191.9
H21 -131.8 168.6 130.1
H22 -8.1 10.4 359.1
H23 -80.6 169.1 366.1
H24 162.9 213.6 358.5
H25 265.4 214.8 142.1
H26 72.4 175.9 -32.8
H27 178.3 -14.7 -136.6
H28 296.7 99.3 -73.4
H29 346.2 -134.4 -20.8
H30 319.5 -52.0 116.8
H31 -164.4 145.2 -99.0
H32 -281.3 62.6 -299.4

766 zJ higher:
Positions:
N1 -333.9 -218.9 -481.5
C2 -280.6 -185.0 -407.2
C3 -211.9 -142.3 -276.8
C4 -119.6 -225.2 -199.3
C5 -60.9 -175.2 -83.8
C6 -72.6 -41.1 -50.9
C7 0.1 2.4 70.7
C8 -98.0 78.6 176.6
C9 -24.0 101.3 304.2
C10 110.3 154.9 275.4
C11 169.5 170.3 154.6
C12 117.4 93.2 39.3
C13 224.6 20.2 -42.3
N14 271.4 -89.3 28.2
C15 -161.9 47.5 -127.1
C16 -223.4 -3.9 -240.3
H17 -124.6 -328.1 -232.4
H18 -1.3 -244.8 -35.0
H19 43.5 -80.6 111.3
H20 -189.9 12.7 190.5
H21 -126.2 167.8 123.4
H22 -4.8 5.6 361.3
H23 -83.0 169.2 364.0
H24 161.6 214.3 353.1
H25 268.2 213.1 143.9
H26 81.5 171.1 -37.5
H27 176.3 -19.3 -138.8
H28 292.0 101.5 -77.3
H29 340.2 -133.4 -20.2
H30 319.4 -57.8 118.6
H31 -160.2 146.7 -93.6
H32 -281.0 63.8 -301.3

## O=C(O)CC(=S)CCO

719 zJ higher:
Positions:
O1 -77.0 195.4 -11.8
C2 -1.3 148.3 -127.4
O3 8.8 219.2 -227.6
C4 81.3 27.9 -104.0
C5 -12.7 -98.4 -72.7
S6 -135.3 -139.7 -164.9
C7 23.2 -152.2 55.3
C8 -43.9 -69.8 190.4
O9 27.5 47.3 196.1
H10 -49.7 297.1 -220.3
H11 117.8 10.7 -197.0
H12 142.7 45.7 -41.5
H13 -40.8 -260.2 70.0
H14 123.3 -167.3 72.7
H15 -11.5 -144.8 282.6
H16 -141.1 -71.0 171.2
H17 -13.1 112.0 148.8

Relaxed:
Positions:
O1 -70.5 199.1 -27.1
C2 -5.0 152.2 -117.3
O3 6.7 211.6 -236.4
C4 73.5 24.0 -107.5
C5 -15.9 -91.2 -65.0
S6 -143.2 -134.4 -155.7
C7 17.2 -157.6 65.1
C8 -35.2 -76.4 184.6
O9 26.2 49.9 197.1
H10 -46.1 292.5 -232.5
H11 118.5 1.4 -203.9
H12 152.1 40.2 -33.7
H13 -28.7 -256.3 67.8
H14 125.5 -167.4 75.2
H15 -12.7 -131.8 275.6
H16 -143.7 -67.3 176.2
H17 -18.7 111.4 137.6

## N#CCC(=O)/C=C/[C@@H](O)c1cccs1

79 zJ higher:
Positions:
N1 129.2 284.8 279.5
C2 49.0 301.7 198.0
C3 -52.6 321.3 95.1
C4 -182.5 232.2 112.7
O5 -283.2 277.3 128.5
C6 -155.4 82.7 101.6
C7 -37.7 24.2 77.9
C8 -18.7 -123.8 63.7
O9 -143.6 -187.3 83.2
C10 42.9 -156.9 -69.2
C11 165.0 -214.0 -92.2
C12 193.2 -229.6 -230.7
C13 91.5 -184.0 -309.5
S14 -38.3 -121.8 -216.8
H15 -6.9 305.1 -2.6
H16 -89.9 423.4 99.8
H17 -245.2 23.8 113.4
H18 53.3 81.8 66.9
H19 53.1 -155.5 140.3
H20 -133.0 -280.1 61.2
H21 232.0 -243.3 -12.7
H22 283.9 -273.2 -269.8
H23 85.3 -184.6 -416.9

Relaxed:
Positions:
N1 129.2 284.8 279.5
C2 49.0 301.7 198.0
C3 -52.6 321.3 95.1
C4 -173.8 228.4 111.4
O5 -283.2 277.3 128.5
C6 -155.4 82.7 101.6
C7 -37.7 24.2 77.9
C8 -18.7 -123.8 63.7
O9 -143.6 -187.3 83.2
C10 42.9 -156.9 -69.2
C11 165.0 -214.0 -92.2
C12 193.2 -229.6 -230.7
C13 91.5 -184.0 -309.5
S14 -38.3 -121.8 -216.8
H15 -6.9 305.1 -2.6
H16 -89.9 423.4 99.8
H17 -245.2 23.8 113.4
H18 53.3 81.8 66.9
H19 53.1 -155.5 140.3
H20 -133.0 -280.1 61.2
H21 232.0 -243.3 -12.7
H22 283.9 -273.2 -269.8
H23 85.3 -184.6 -416.9

## C=C/C=C(\C(=O)S)c1ccccc1

230 zJ higher:
Positions:
C1 -374.6 103.9 -145.7
C2 -248.5 54.4 -164.3
C3 -146.7 39.3 -63.9
C4 -13.9 10.1 -76.0
C5 42.8 -14.8 -203.7
O6 0.3 19.3 -315.9
S7 171.1 -146.3 -192.7
C8 60.4 -13.0 40.0
C9 13.0 -81.3 152.3
C10 90.8 -95.8 278.2
C11 217.6 -33.1 283.2
C12 256.9 44.7 177.6
C13 186.4 52.6 63.1
H14 -392.6 119.7 -43.8
H15 -443.5 112.2 -225.9
H16 -210.8 43.9 -276.3
H17 -181.7 66.1 29.2
H18 189.1 -160.7 -334.4
H19 -84.7 -130.0 147.1
H20 48.3 -146.5 357.9
H21 274.2 -39.0 375.2
H22 358.0 82.9 182.9
H23 225.0 108.4 -19.9

Relaxed:
Positions:
C1 -372.1 99.2 -148.2
C2 -246.5 60.0 -174.1
C3 -149.6 46.0 -67.1
C4 -20.0 8.0 -75.5
C5 41.8 -25.7 -207.0
O6 7.3 19.3 -313.4
S7 172.6 -147.8 -194.7
C8 61.0 -7.5 47.5
C9 11.5 -79.9 156.2
C10 85.7 -91.9 273.0
C11 210.9 -32.0 282.4
C12 261.3 40.0 174.6
C13 187.1 52.0 57.9
H14 -403.9 122.1 -47.3
H15 -445.0 109.5 -227.0
H16 -215.3 39.0 -275.2
H17 -187.1 67.2 32.5
H18 185.5 -154.8 -327.7
H19 -84.9 -128.2 147.9
H20 46.4 -148.7 356.0
H21 268.9 -41.6 373.1
H22 358.3 87.2 181.6
H23 226.5 108.6 -25.5

## CS(=O)(=O)OCc1ccc(C#N)cc1

Relaxed:
Positions:
C1 -60.2 165.4 351.7
S2 78.1 138.6 247.6
O3 84.2 240.2 147.4
O4 194.1 112.1 325.8
O5 27.5 3.9 181.0
C6 118.2 -53.6 82.8
C7 47.3 -65.9 -48.5
C8 4.5 48.7 -115.8
C9 -60.7 37.9 -237.4
C10 -83.4 -88.4 -292.8
C11 -150.9 -100.1 -418.9
N12 -205.7 -109.7 -520.5
C13 -40.8 -203.3 -226.3
C14 24.0 -191.4 -104.2
H15 -39.7 257.8 405.3
H16 -68.5 82.1 420.8
H17 -148.9 175.5 290.2
H18 206.5 9.6 74.1
H19 148.2 -150.6 121.4
H20 22.5 145.9 -71.8
H21 -94.1 126.1 -290.1
H22 -59.1 -300.3 -270.1
H23 56.7 -280.3 -51.9

960 zJ higher:
Positions:
C1 -62.8 152.4 353.0
S2 76.4 134.3 253.3
O3 92.6 245.4 140.3
O4 201.8 112.5 327.7
O5 13.4 -2.2 188.4
C6 114.8 -53.6 86.5
C7 53.9 -59.4 -63.5
C8 2.5 54.1 -123.3
C9 -66.4 37.8 -226.1
C10 -80.7 -72.3 -300.9
C11 -152.8 -105.8 -432.5
N12 -203.4 -105.8 -523.2
C13 -51.1 -207.0 -217.8
C14 24.8 -183.1 -101.2
H15 -35.8 247.7 404.7
H16 -62.8 70.6 412.0
H17 -140.6 173.5 296.7
H18 204.9 8.2 66.6
H19 144.2 -154.5 119.0
H20 35.2 144.2 -58.4
H21 -104.8 128.6 -283.8
H22 -53.0 -302.2 -266.4
H23 62.9 -290.6 -64.0

## [N-]=[N+]=N[C@@H]1C[C@@H](Cl)CO1

Relaxed:
Positions:
N1 -43.7 -350.6 160.3
N2 4.8 -253.7 127.7
N3 65.0 -148.3 102.9
C4 21.2 -86.3 -23.7
C5 107.0 39.1 -45.4
C6 5.6 153.1 -46.8
Cl7 -40.0 196.4 -214.4
C8 -112.5 91.4 25.7
O9 -112.8 -44.1 -17.3
H10 27.7 -159.2 -104.2
H11 164.6 34.5 -137.2
H12 175.2 50.6 38.7
H13 41.9 244.1 -0.4
H14 -95.8 97.3 133.7
H15 -208.3 135.5 0.3

71 zJ higher:
Positions:
N1 -41.6 -347.6 157.7
N2 3.0 -251.9 129.9
N3 64.6 -146.5 103.1
C4 21.2 -81.1 -30.7
C5 102.1 38.1 -43.6
C6 5.4 150.1 -47.2
Cl7 -41.1 193.9 -216.5
C8 -112.6 91.3 24.6
O9 -111.0 -43.1 -19.0
H10 25.8 -159.5 -106.6
H11 164.1 37.0 -135.7
H12 175.4 52.6 32.9
H13 39.8 243.2 0.9
H14 -95.7 99.6 132.9
H15 -206.2 135.4 1.7